# Calculated isomers (isolated molecules, 298.15 K, machine-learned potential, ±0.8 kJ/mol)

## C7H12N2

{"isomer": "C#C/C=C/N(C)CCN", "relative_enthalpy_kj_per_mol": 0.0}
{"isomer": "C#C/C=C\\N(C)CCN", "relative_enthalpy_kj_per_mol": 7.2}

## C7H10FNO

{"isomer": "C=CCCC(=O)/N=C/CF", "relative_enthalpy_kj_per_mol": 0.0}
{"isomer": "C=CCCC(=O)/N=C\\CF", "relative_enthalpy_kj_per_mol": 1.6}

## C14H14BrF2N4OP

{"isomer": "C[P@@](CCOc1ccnnc1)[C@]1(Br)CNc2c(F)ncc(F)c21", "relative_enthalpy_kj_per_mol": 0.0}
{"isomer": "C[P@@](CCOc1ccnnc1)[C@@]1(Br)CNc2c(F)ncc(F)c21", "relative_enthalpy_kj_per_mol": 0.0}